# Computed bond dissociation enthalpy by substituent (isolated molecules, 298.15 K, machine-learned potential, ±2 kJ/mol)

substituent	molecule	product	bond dissociation enthalpy (kJ/mol)
nitro	O=[N+]([O-])CCCCC(F)(F)F	O=[N+]([O-])[CH]CCCC(F)(F)F + [H]	405.7
vinyl	C=CCCCCC(F)(F)F	C=C[CH]CCCC(F)(F)F + [H]	358.4
isopropyl	CC(C)CCCCC(F)(F)F	CC(C)[CH]CCCC(F)(F)F + [H]	414.8
methoxycarbonyl	COC(=O)CCCCC(F)(F)F	COC(=O)[CH]CCCC(F)(F)F + [H]	394.2
benzyl	FC(F)(F)CCCCCc1ccccc1	FC(F)(F)CCC[CH]Cc1ccccc1 + [H]	416.0
carbamoyl	NC(=O)CCCCC(F)(F)F	NC(=O)[CH]CCCC(F)(F)F + [H]	394.2
ethynyl	C#CCCCCC(F)(F)F	C#C[CH]CCCC(F)(F)F + [H]	371.3
acetamido	CC(=O)NCCCCC(F)(F)F	CC(=O)N[CH]CCCC(F)(F)F + [H]	390.9